## Computed geometry (gas phase, Å, at the energy minimum)

### CC[C@H]1CCCN[C@H]1NO, C7H16N2O

26
C7H16N2O
C -1.11 1.88 -1.96
C -1.57 0.86 -0.92
C -0.55 0.60 0.19
C -1.08 -0.41 1.20
C -0.07 -0.67 2.31
C 1.26 -1.09 1.71
N 1.72 -0.06 0.79
C 0.83 0.17 -0.33
N 0.68 -1.03 -1.17
O 1.95 -1.23 -1.81
H -0.83 2.82 -1.49
H -0.25 1.52 -2.53
H -1.91 2.09 -2.68
H -1.84 -0.08 -1.41
H -2.48 1.22 -0.45
H -0.37 1.54 0.71
H -2.02 -0.04 1.62
H -1.31 -1.35 0.69
H 0.08 0.24 2.89
H -0.43 -1.44 2.99
H 1.14 -2.07 1.21
H 2.02 -1.20 2.49
H 2.64 -0.28 0.43
H 1.27 0.97 -0.92
H 0.07 -0.80 -1.94
H 2.16 -2.15 -1.60

Rotational constants (GHz): 1.554, 1.212, 0.801

### C#Cc1cccc2cc(C(F)(F)SC)ccc12, C14H10F2S

27
C14H10F2S
C -1.27 -4.19 -2.37
C -0.44 -3.53 -1.79
C 0.54 -2.76 -1.10
C 1.84 -3.22 -0.98
C 2.82 -2.48 -0.30
C 2.49 -1.27 0.27
C 1.18 -0.76 0.17
C 0.83 0.48 0.75
C -0.45 0.96 0.65
C -0.82 2.29 1.24
F -2.01 2.20 1.90
F 0.08 2.67 2.19
S -0.91 3.53 -0.06
C -1.41 4.94 0.94
C -1.44 0.23 -0.04
C -1.13 -0.97 -0.61
C 0.19 -1.50 -0.52
H -1.99 -4.77 -2.89
H 2.09 -4.17 -1.43
H 3.82 -2.86 -0.23
H 3.24 -0.69 0.80
H 1.59 1.05 1.28
H -1.49 5.79 0.26
H -0.67 5.16 1.70
H -2.38 4.76 1.41
H -2.44 0.63 -0.12
H -1.88 -1.54 -1.14

Rotational constants (GHz): 0.986, 0.222, 0.197

### NCC1(C(=O)S(=O)(=O)[C@H]2CNC[C@H](O)C2)COC1, C10H18N2O5S

36
C10H18N2O5S
N 2.04 0.19 -2.81
C 2.77 0.09 -1.55
C 2.40 1.25 -0.63
C 0.94 1.33 -0.30
O 0.25 2.31 -0.30
S 0.19 -0.27 0.27
O 1.07 -0.77 1.30
O -0.04 -1.07 -0.91
C -1.36 0.24 0.99
C -2.43 0.50 -0.09
N -3.01 -0.70 -0.67
C -3.49 -1.63 0.34
C -2.42 -2.03 1.35
O -2.96 -2.82 2.40
C -1.83 -0.80 2.01
C 3.33 1.34 0.60
O 4.05 2.43 0.00
C 3.04 2.58 -1.03
H 2.56 -0.23 -3.56
H 1.17 -0.32 -2.74
H 3.83 0.19 -1.74
H 2.62 -0.86 -1.03
H -1.11 1.17 1.50
H -2.02 1.12 -0.89
H -3.23 1.07 0.39
H -2.31 -1.16 -1.24
H -3.89 -2.51 -0.15
H -4.31 -1.15 0.89
H -1.62 -2.58 0.83
H -3.25 -3.66 2.03
H -1.03 -1.07 2.69
H -2.63 -0.33 2.61
H 2.83 1.64 1.53
H 3.95 0.47 0.78
H 3.47 2.60 -2.03
H 2.42 3.45 -0.86

Rotational constants (GHz): 0.892, 0.222, 0.215